**Computed conformers (isolated molecules, atoms numbered as in the SMILES, hydrogens last, ±0.4 kJ/mol)**

**CCCC(=O)Nc1cccc(C(C)(C)C)c1**

conformer: shape | energy above the lowest (kJ/mol)
1: C1-C2-C3-C4 66°; C2-C3-C4-O5 45°; C3-C4-N6-C7 -179°; C4-N6-C7-C8 -176°; C10-C11-C12-C13 120° | 0.00
2: C1-C2-C3-C4 64°; C2-C3-C4-O5 55°; C3-C4-N6-C7 178°; C4-N6-C7-C8 -172°; C10-C11-C12-C13 -179° | 1.26
3: C1-C2-C3-C4 67°; C2-C3-C4-O5 39°; C3-C4-N6-C7 -176°; C4-N6-C7-C8 1°; C10-C11-C12-C13 -180° | 1.53
4: C1-C2-C3-C4 -65°; C2-C3-C4-O5 -40°; C3-C4-N6-C7 178°; C4-N6-C7-C8 3°; C10-C11-C12-C13 1° | 2.15
5: C1-C2-C3-C4 180°; C2-C3-C4-O5 1°; C3-C4-N6-C7 180°; C4-N6-C7-C8 180°; C10-C11-C12-C13 1° | 2.36

**CCCC(=O)Nc1cccc(C=O)c1**

1: C1-C2-C3-C4 67°; C2-C3-C4-O5 40°; C3-C4-N6-C7 -177°; C4-N6-C7-C8 2°; C10-C11-C12-O13 180° | 0.00
2: C1-C2-C3-C4 65°; C2-C3-C4-O5 38°; C3-C4-N6-C7 -177°; C4-N6-C7-C8 178°; C10-C11-C12-O13 0° | 1.85
3: C1-C2-C3-C4 180°; C2-C3-C4-O5 -1°; C3-C4-N6-C7 180°; C4-N6-C7-C8 -179°; C10-C11-C12-O13 0° | 3.87